**Geometry and vibrations (calculated, gas phase, Å, at the energy minimum)**

**COc1ccnc(CO)n1, C6H8N2O2**

18
C6H8N2O2
H -2.344 1.758 1.658
H 0.271 3.229 -0.556
H 1.700 -2.475 0.047
H 2.373 -2.803 -1.575
N -0.011 -0.508 0.065
C 0.218 2.161 -0.400
C 1.104 1.311 -1.010
C -1.904 -0.092 1.515
O 1.785 -0.904 -1.310
O -2.711 0.939 2.016
H -2.507 -0.809 0.953
C 0.937 -0.055 -0.731
C 1.596 -2.291 -1.019
C -0.820 0.419 0.605
N -0.759 1.725 0.420
H -1.428 -0.639 2.333
H 1.887 1.653 -1.668
H 0.611 -2.618 -1.342

Harmonic vibrations (cm^-1): 66, 115, 170, 178, 192, 241, 275, 420, 431, 443, 477, 606, 636, 664, 776, 782, 847, 958, 1001, 1006, 1045, 1067, 1110, 1131, 1185, 1218, 1242, 1259, 1304, 1324, 1376, 1410, 1459, 1491, 1496, 1506, 1511, 1523, 1623, 1639, 3026, 3058, 3064, 3147, 3180, 3192, 3236, 3718
Zero-point energy: 376 kJ/mol
Entropy at 298.15 K (vibrations below 60 cm^-1 counted as 60): 394.0 J/(mol K)
Rotational constants (GHz): 2.642, 0.930, 0.694

**COc1ccnc(SC)n1, C6H8N2OS**

18
C6H8N2OS
H -2.623 -1.371 -0.874
H -0.666 -0.842 3.114
C -1.666 -0.897 -0.728
C 0.692 0.276 -0.327
O -2.057 -0.742 1.574
N -0.073 0.076 0.762
H -1.040 -0.907 -2.773
H -2.384 -0.622 3.550
H 3.909 1.648 -1.452
C 2.944 1.167 -1.594
H 3.078 0.180 -2.024
N 0.405 -0.046 -1.577
C -0.793 -0.638 -1.754
H 2.320 1.768 -2.247
C -1.595 -0.336 2.865
S 2.215 1.052 0.044
H -1.431 0.738 2.891
C -1.236 -0.505 0.550

Harmonic vibrations (cm^-1): 78, 112, 156, 158, 175, 192, 235, 245, 361, 447, 456, 474, 616, 677, 720, 746, 787, 836, 931, 985, 991, 997, 1002, 1065, 1101, 1184, 1213, 1232, 1274, 1357, 1362, 1370, 1452, 1466, 1482, 1496, 1507, 1513, 1608, 1624, 3061, 3064, 3146, 3157, 3166, 3178, 3185, 3235
Zero-point energy: 364 kJ/mol
Entropy at 298.15 K (vibrations below 60 cm^-1 counted as 60): 409.2 J/(mol K)
Rotational constants (GHz): 2.259, 0.778, 0.583

**COc1nccc(C2CC2)n1, C8H10N2O**

21
C8H10N2O
H 1.480 -2.039 1.134
C 1.085 -2.718 0.394
H -0.788 -3.862 0.071
H 1.714 -3.550 0.120
H -0.970 -2.344 1.086
C -0.160 1.305 0.468
C -0.150 1.476 -1.774
N 0.005 -0.017 0.485
N -0.242 2.099 -0.593
C 0.017 0.113 -1.890
H 0.085 -0.370 -2.853
C -0.447 3.258 1.742
C 0.094 -0.617 -0.700
C 0.276 -2.080 -0.712
H -1.383 3.533 1.261
C -0.393 -2.902 0.365
H 0.368 3.785 1.253
H -0.215 2.109 -2.650
H 0.350 -2.522 -1.694
O -0.248 1.847 1.686
H -0.477 3.497 2.799

Harmonic vibrations (cm^-1): 64, 96, 148, 156, 180, 231, 270, 338, 391, 472, 488, 584, 637, 717, 748, 800, 811, 828, 844, 898, 925, 958, 1003, 1004, 1058, 1081, 1093, 1124, 1129, 1159, 1187, 1202, 1214, 1214, 1236, 1257, 1355, 1422, 1427, 1460, 1495, 1497, 1501, 1509, 1510, 1609, 1638, 3059, 3138, 3151, 3153, 3170, 3177, 3187, 3217, 3244, 3256
Zero-point energy: 453 kJ/mol
Entropy at 298.15 K (vibrations below 60 cm^-1 counted as 60): 406.5 J/(mol K)
Rotational constants (GHz): 2.250, 0.759, 0.596

**COc1nccc(CO)n1, C6H8N2O2**

18
C6H8N2O2
C -0.890 0.254 -0.144
H -2.835 2.054 -0.255
H 0.983 -1.728 -1.969
C 1.441 0.212 1.133
C 0.370 0.947 1.590
O -2.028 0.230 -0.834
C -3.107 1.003 -0.309
N 0.079 -0.497 -0.684
C 2.319 -1.362 -0.658
H -3.378 0.656 0.685
H 2.385 0.193 1.654
H 3.187 -0.724 -0.853
N -0.813 0.981 0.960
C 1.237 -0.514 -0.043
O 1.906 -1.986 -1.840
H -3.924 0.853 -1.005
H 0.441 1.538 2.494
H 2.627 -2.111 0.078

Harmonic vibrations (cm^-1): 50, 104, 164, 175, 201, 241, 285, 412, 432, 473, 494, 617, 624, 644, 780, 814, 827, 957, 1005, 1008, 1036, 1111, 1120, 1134, 1187, 1212, 1224, 1269, 1271, 1332, 1365, 1423, 1470, 1490, 1497, 1508, 1512, 1517, 1620, 1641, 3014, 3042, 3062, 3143, 3177, 3183, 3218, 3700
Zero-point energy: 376 kJ/mol
Entropy at 298.15 K (vibrations below 60 cm^-1 counted as 60): 394.8 J/(mol K)
Rotational constants (GHz): 2.543, 0.961, 0.703